Computed geometry and vibrations (gas phase, Å, at the energy minimum)

NN[C@H]1CSC[C@@H]2CCC[C@H]21, C8H16N2S

Harmonic vibrations (cm^-1): 51, 86, 110, 169, 195, 223, 290, 297, 325, 338, 379, 398, 535, 587, 626, 658, 740, 758, 778, 782, 825, 856, 896, 915, 926, 967, 993, 1010, 1032, 1063, 1070, 1097, 1111, 1132, 1144, 1165, 1204, 1226, 1245, 1247, 1265, 1283, 1289, 1313, 1321, 1327, 1329, 1340, 1356, 1363, 1391, 1409, 1467, 1473, 1495, 1504, 1524, 1526, 1674, 2980, 3013, 3029, 3036, 3042, 3053, 3059, 3069, 3090, 3099, 3103, 3111, 3120, 3455, 3472, 3574
Zero-point energy: 6.596 eV
Entropy at 298.15 K (vibrations below 60 cm^-1 counted as 60): 427.6 J/(mol K)
Rotational constants (GHz): 1.331, 0.847, 0.589

27
C8H16N2S
C -0.9012 0.2573 -0.7381
N 1.4587 1.0218 1.0315
H -2.8431 1.1046 -0.2534
H -0.4501 1.2447 -0.8860
H -0.0052 0.1539 3.1912
C 0.2402 -0.8412 -2.5777
H 1.8457 -0.0643 -1.3089
N 2.0911 1.3695 2.2710
H -0.8588 -1.1388 2.3515
C -1.1545 -0.3709 -2.1074
H 2.9181 1.9022 2.0421
H -0.3600 -1.6376 0.0413
H 1.4895 1.9702 2.8254
H -1.8226 -1.2270 -1.9842
H 0.6526 -0.1512 -3.3120
H -1.6288 0.3154 -2.8078
H -2.6112 -0.5633 0.2801
C 0.7300 -0.2293 1.1848
H 0.1804 -1.8163 -3.0581
S -1.6710 1.0523 1.7900
H 1.6867 -1.8120 -1.2189
C 1.1266 -0.8821 -1.3084
H 0.7904 1.7446 0.7843
H 1.4586 -0.9632 1.5374
C 0.1519 -0.6845 -0.1493
C -0.3977 -0.1578 2.2241
C -2.1162 0.4031 0.1555

NN[C@H]1CSC[C@@H]2CCC[C@@H]21, C8H16N2S

Harmonic vibrations (cm^-1): 78, 91, 128, 163, 186, 228, 275, 298, 307, 334, 423, 436, 490, 590, 612, 668, 726, 768, 803, 811, 815, 857, 870, 909, 920, 949, 991, 1008, 1048, 1056, 1075, 1084, 1107, 1111, 1150, 1182, 1195, 1230, 1242, 1246, 1262, 1278, 1297, 1306, 1311, 1315, 1328, 1337, 1358, 1366, 1388, 1414, 1463, 1471, 1495, 1500, 1502, 1524, 1676, 2998, 3004, 3009, 3036, 3048, 3054, 3063, 3066, 3092, 3094, 3105, 3111, 3125, 3451, 3473, 3580
Zero-point energy: 6.593 eV
Entropy at 298.15 K (vibrations below 60 cm^-1 counted as 60): 424.5 J/(mol K)
Rotational constants (GHz): 1.124, 0.964, 0.602

27
C8H16N2S
N 0.4273 -2.4680 2.2174
H 1.7442 1.7823 1.0234
H -0.0319 0.5351 -3.3089
H 0.8701 3.2467 0.6369
C -0.4182 1.5375 1.0814
H -1.2374 2.2575 1.0395
C 0.8993 1.7632 -0.9863
H 1.7520 1.1174 -1.1959
H -1.7902 0.0876 0.1867
N -0.3658 -1.3637 1.7765
H -1.1967 1.7162 -1.4328
C 0.0974 -0.8663 0.4833
C -0.4030 0.9887 -1.2295
H 0.9723 2.6243 -1.6498
H -1.3422 -1.6309 1.6955
C 0.8662 2.1661 0.5054
H 1.1460 -0.5918 0.6166
H 0.6022 -2.8064 -0.3098
C -0.7323 0.3720 0.1403
H 0.4337 -2.4503 3.2269
H -1.0146 -2.2382 -0.7676
C 0.0247 -1.9318 -0.6068
H -1.3796 -0.3568 -2.6077
C -0.3773 0.0275 -2.4077
H -0.3087 1.2128 2.1132
S 0.7316 -1.3759 -2.1673
H 0.0312 -3.3548 1.9271

CSCC(=O)[C@H](O)[N+](=O)[O-], C4H7NO4S

Harmonic vibrations (cm^-1): 40, 50, 73, 107, 143, 158, 180, 282, 298, 310, 381, 467, 506, 575, 631, 671, 712, 755, 797, 886, 896, 911, 986, 1016, 1110, 1184, 1227, 1244, 1297, 1355, 1366, 1389, 1456, 1459, 1475, 1489, 1632, 1767, 3051, 3083, 3145, 3150, 3154, 3157, 3708
Zero-point energy: 3.331 eV
Entropy at 298.15 K (vibrations below 60 cm^-1 counted as 60): 439.7 J/(mol K)
Rotational constants (GHz): 2.128, 0.705, 0.617

17
C4H7NO4S
S -1.3726 0.5345 1.5521
H -2.4636 0.3009 -0.5961
H -0.7178 -1.7299 0.9924
H 0.6008 -0.7527 1.7133
N 2.6293 -0.0410 -0.1887
C 0.2216 -0.3762 -0.3644
O -0.2670 -0.8143 -1.3810
H -3.1510 -0.7972 0.6265
O 3.2863 -0.4603 -1.1148
C 1.3153 0.6982 -0.5131
C -0.2274 -0.7597 1.0085
C -2.7539 0.1987 0.4465
O 1.3389 1.2163 -1.7621
H -3.5149 0.9384 0.6818
H 1.2495 1.4697 0.2476
H 0.9517 0.5520 -2.3508
O 2.8749 -0.1775 1.0022

C#C[C@H](CN(O)c1ccc[nH]1)c1ccccc1S(N)(=O)=O, C14H15N3O3S

Harmonic vibrations (cm^-1): 28, 44, 63, 66, 79, 90, 116, 122, 133, 166, 199, 221, 229, 255, 283, 309, 318, 353, 364, 368, 388, 416, 426, 469, 487, 502, 521, 555, 560, 581, 584, 617, 639, 649, 664, 675, 684, 702, 715, 730, 748, 774, 790, 809, 876, 890, 893, 896, 919, 972, 982, 1011, 1019, 1032, 1043, 1064, 1069, 1090, 1102, 1107, 1132, 1143, 1148, 1185, 1189, 1220, 1233, 1285, 1288, 1311, 1315, 1338, 1361, 1384, 1393, 1409, 1444, 1473, 1476, 1484, 1517, 1518, 1574, 1617, 1622, 1644, 2173, 3054, 3114, 3134, 3188, 3199, 3207, 3217, 3252, 3274, 3280, 3460, 3503, 3604, 3622, 3755
Zero-point energy: 7.575 eV
Entropy at 298.15 K (vibrations below 60 cm^-1 counted as 60): 596.7 J/(mol K)
Rotational constants (GHz): 0.425, 0.254, 0.207

36
C14H15N3O3S
C 1.3484 0.3307 0.8794
S -1.3617 0.2179 -1.8700
N -0.0991 0.4242 1.0639
H -0.4345 2.7143 -0.1404
H 1.3300 -4.6436 -0.9780
C 1.5026 -2.5176 -0.8304
C 0.9131 -1.2636 -1.0139
H 1.8092 1.2879 1.1212
C 3.1352 -0.2002 -0.7012
H -2.0493 -2.3655 -2.2778
N -0.6141 2.7343 0.8515
C -1.0061 1.9541 2.9042
O -2.1295 -0.0578 -3.0417
H -1.0788 1.2831 3.7404
H 2.5116 -2.5563 -0.4443
C -0.3906 -1.2347 -1.5317
O -0.5410 1.3923 -1.8247
C -1.3506 3.3369 2.8555
H 1.7400 -0.4268 1.5584
H -3.3786 0.3704 -1.0165
O -0.5407 -0.6847 1.8369
H 1.3937 0.8054 -1.2072
C 1.6871 -0.0320 -0.5814
C -1.0948 3.7903 1.5868
H -1.2101 -1.0869 1.2706
C -1.0571 -2.4216 -1.8551
H -1.7372 3.9287 3.6664
H -1.2150 4.7625 1.1454
H 5.3907 -0.3991 -0.8172
C -0.5533 1.6238 1.6518
N -2.4508 0.2375 -0.6374
C 4.3349 -0.3071 -0.7521
H -2.2150 0.9049 0.0867
C 0.8386 -3.6943 -1.1366
C -0.4509 -3.6492 -1.6537
H -0.9762 -4.5581 -1.9079

C#C/C=C/OCc1ccncc1, C10H9NO

Harmonic vibrations (cm^-1): 12, 41, 76, 134, 172, 212, 222, 280, 378, 382, 468, 481, 494, 542, 593, 666, 669, 679, 739, 804, 815, 854, 890, 958, 980, 1006, 1008, 1019, 1052, 1063, 1091, 1109, 1224, 1243, 1246, 1276, 1277, 1316, 1352, 1362, 1417, 1447, 1508, 1534, 1613, 1653, 1677, 2164, 3009, 3050, 3171, 3176, 3188, 3207, 3217, 3227, 3465
Zero-point energy: 4.458 eV
Entropy at 298.15 K (vibrations below 60 cm^-1 counted as 60): 435.3 J/(mol K)
Rotational constants (GHz): 4.460, 0.335, 0.312

21
C10H9NO
C 0.7759 -4.2335 3.4366
H -0.7988 2.1841 0.6822
N -0.6846 3.2740 -2.5056
C -0.6242 2.1407 -0.3813
H 0.8901 -5.0048 4.1563
C 0.0563 0.9940 -2.3533
C 0.6440 -3.3506 2.6233
O -0.1092 -0.0484 1.1708
C -0.2229 2.1511 -3.0648
C -0.1483 0.9813 -0.9762
H -0.0718 2.1807 -4.1359
C -0.8746 3.2484 -1.1861
H -0.4926 -1.0862 -0.5640
H -1.2485 4.1627 -0.7436
H 0.7201 -2.5914 0.6171
H 0.4267 0.1181 -2.8699
H -0.1398 -0.8479 3.0132
C 0.1412 -0.2705 -0.2029
C 0.0827 -1.1023 1.9875
H 1.1850 -0.5670 -0.3438
C 0.4933 -2.3326 1.6404

C#C/C=C\OCc1ccncc1, C10H9NO

Harmonic vibrations (cm^-1): 16, 34, 69, 112, 188, 226, 277, 319, 348, 383, 449, 482, 557, 605, 613, 656, 675, 738, 748, 758, 807, 826, 893, 919, 928, 981, 1007, 1008, 1030, 1075, 1091, 1111, 1157, 1229, 1244, 1255, 1267, 1325, 1355, 1397, 1429, 1447, 1498, 1531, 1612, 1649, 1688, 2160, 3025, 3106, 3162, 3170, 3176, 3187, 3206, 3211, 3464
Zero-point energy: 4.456 eV
Entropy at 298.15 K (vibrations below 60 cm^-1 counted as 60): 433.6 J/(mol K)
Rotational constants (GHz): 2.041, 0.507, 0.442

21
C10H9NO
C -1.8912 0.5721 -0.3852
H -2.5260 2.3732 -1.2007
H -1.3841 0.5509 -4.9309
H 3.1016 0.9937 -0.4115
C 1.2452 -0.0190 -0.0420
N 3.0668 0.2620 1.5071
C -1.8354 1.0573 -2.7655
H 2.8058 -0.5507 3.3772
C 2.5088 0.4453 0.3089
H -1.5233 -1.1412 1.4511
O -1.4349 -0.6878 -0.5638
C 2.3451 -0.4107 2.4079
C 1.0739 -0.9102 2.1604
H 0.8471 0.1642 -1.0297
H -0.7892 -2.3358 0.3765
C -0.8587 -1.2710 0.5919
C 0.5057 -0.7154 0.9053
C -2.1152 1.3982 -1.4151
H 0.5392 -1.4387 2.9388
C -1.5925 0.7908 -3.9182
H -2.0889 0.8727 0.6374